**Computed geometry of COc1ccc(C[C@H](Cl)CN)cc1, C10H14ClNO (isolated molecules, Å, at the energy minimum)**

Rotational constants (GHz): 1.852, 0.293, 0.268

27
COc1ccc(C[C@H](Cl)CN)cc1 C10H14ClNO
H -1.3974 3.8586 1.4613
C 0.6589 -1.6760 -1.2543
H -0.3828 -3.3807 1.5920
C 1.7064 1.6886 0.1714
C 0.5959 -0.2583 -0.7546
N -1.7375 -2.9085 -0.0084
C 1.7539 0.3982 -0.3254
C 0.4849 2.3600 0.2509
C 0.7029 -2.6635 -0.0935
H 2.7093 -0.1083 -0.3897
C -0.6114 0.4232 -0.6664
H 1.5769 -2.4764 0.5278
H -2.5570 -2.8370 0.5785
O 0.5378 3.6256 0.7471
C -0.6797 1.7257 -0.1699
H -0.4315 5.3244 1.1882
H -0.6175 -1.6690 1.2261
H -1.5195 -0.0717 -0.9858
H -1.1171 4.4467 -0.1963
C -0.5372 -2.6623 0.7812
H 1.5521 -1.8225 -1.8615
H -0.2098 -1.9027 -1.8688
H -1.7162 -3.8536 -0.3705
H -1.6353 2.2243 -0.1217
H 2.6010 2.1993 0.4975
C -0.6788 4.3431 0.7978
Cl 0.9485 -4.3269 -0.7530